**Geometry (calculated, gas phase, Å, at the energy minimum)**

34
C13H17NO3
C -0.930 -0.673 -1.075
H 0.891 -2.350 1.147
H -2.490 0.317 4.175
C 0.383 1.445 2.780
H -0.923 2.228 4.299
C 0.618 0.407 1.889
C 0.732 -2.316 -1.405
C -0.260 -0.675 1.815
C -1.377 -0.696 2.645
C 0.646 3.150 -0.962
H -1.437 0.375 -2.878
H 0.826 3.753 -1.848
H 1.599 2.823 -0.553
N 0.259 -1.279 -0.499
H 0.084 3.708 -0.223
H 1.476 0.430 1.230
H 1.340 -2.449 -3.468
H -2.068 -1.527 2.586
C -0.544 -0.022 -2.394
H 1.951 -1.021 -2.604
H -0.842 -2.498 0.848
C 0.004 -1.792 0.838
C -1.615 0.344 3.541
C -0.737 1.417 3.609
C 0.395 1.158 -2.153
O 0.003 -0.958 -3.288
H 1.617 -2.789 -0.977
H -0.038 -3.091 -1.553
C 1.096 -1.685 -2.733
O 1.467 1.327 -2.667
H -1.328 0.075 -0.394
H 1.071 2.278 2.830
H -1.707 -1.428 -1.271
O -0.165 2.016 -1.286
SMILES: COC(=O)[C@@H]1CN(Cc2ccccc2)CCO1

21
C6H10ClNO3
H -1.712 -0.352 1.257
H 2.563 -1.889 1.211
H 0.815 1.998 0.034
H -0.497 3.163 -0.241
H 1.806 -1.909 2.814
C 0.402 -0.381 1.230
O -1.084 1.450 0.641
O 1.235 0.347 1.694
C -0.409 1.580 -1.688
Cl -0.321 -0.499 -3.262
H 0.300 2.056 -2.362
C -0.927 0.057 0.619
H -0.946 -1.579 -0.792
O 0.495 -1.719 1.214
H -1.429 1.772 -2.042
N -0.132 0.142 -1.651
C -0.223 2.112 -0.280
H 1.616 -3.314 1.725
C 1.706 -2.235 1.782
H -2.140 -0.295 -1.119
C -1.117 -0.506 -0.787
SMILES: COC(=O)[C@@H]1CN(Cl)CCO1

21
C6H10FNO3
H -0.141 1.959 2.124
H 2.648 -2.124 -2.791
H -0.822 -1.261 0.091
N -1.752 0.808 1.394
H -0.725 1.783 -0.180
F -2.558 1.987 1.511
C 0.297 -0.153 2.144
H 1.162 -0.038 2.790
H -0.212 -1.091 2.387
H 2.257 -0.433 -3.213
H -1.059 1.025 3.338
H 1.107 -1.722 -3.602
C 1.857 -1.390 -2.890
C -0.657 1.015 2.327
O -0.146 0.242 -2.432
O 0.787 -0.201 0.815
O 1.282 -1.268 -1.583
C -1.248 0.845 0.030
H -2.079 0.730 -0.659
C 0.284 -0.392 -1.502
C -0.282 -0.323 -0.097
SMILES: COC(=O)[C@@H]1CN(F)CCO1

31
C12H15NO3
H -1.251 -1.899 0.271
C -0.312 -1.329 0.318
O 2.481 -1.399 0.537
C -0.367 0.995 -3.268
H -1.600 1.517 1.460
H 4.393 -1.284 1.339
H -3.333 2.441 -2.536
H -1.776 2.127 -4.438
C 0.402 -1.692 1.609
H -2.402 -0.069 1.382
C 3.822 -0.896 0.501
H 0.523 -2.775 1.658
C -0.064 0.469 -2.023
H 3.814 0.190 0.545
C -2.123 1.353 -1.148
N -0.580 0.104 0.313
C -0.719 0.048 2.725
H 4.237 -1.239 -0.439
H 0.173 0.661 2.858
C -2.413 1.890 -2.401
H 0.303 -1.601 -0.533
O 2.270 -0.460 2.566
C -1.545 1.712 -3.467
C -1.429 0.441 1.445
H -2.826 1.492 -0.342
H 0.329 0.859 -4.084
H 0.870 -0.053 -1.870
C -0.943 0.636 -0.944
H -1.378 0.182 3.579
C 1.805 -1.090 1.656
O -0.359 -1.330 2.732
SMILES: COC(=O)[C@@H]1CN(c2ccccc2)CCO1

21
C6H10BrNO3
H 0.106 3.224 1.082
O 0.738 1.559 2.021
C 1.257 -0.364 0.648
H -2.346 -2.132 -1.447
C -0.010 2.151 0.953
H 1.530 2.054 -0.541
H -1.223 -2.309 -2.807
C 0.780 0.184 1.984
C 0.510 1.693 -0.393
H 1.161 -1.442 0.615
H 2.313 -0.092 0.554
O -0.357 -1.738 -1.009
C -1.352 -2.460 -1.739
C -0.429 -0.405 -1.170
N 0.523 0.243 -0.438
H -0.123 2.058 -1.196
H 1.406 -0.145 2.806
H -1.062 1.881 1.065
Br -1.002 -0.605 2.397
O -1.218 0.145 -1.906
H -1.201 -3.501 -1.477
SMILES: COC(=O)N1CCO[C@@H](Br)C1

24
C7H11NO5
O -3.477 0.781 -0.711
C -2.902 -0.214 -1.050
C 1.813 2.666 2.118
N 0.624 -0.089 0.242
C 1.506 0.684 0.940
C -0.813 0.105 0.284
O 0.916 1.789 1.430
H 0.743 -2.156 0.586
H 2.131 -1.424 -0.241
H -1.263 -0.520 1.063
H 0.603 -2.782 -1.772
H 0.788 -1.083 -2.270
C 0.407 -1.751 -1.491
H 1.202 3.500 2.444
O 2.680 0.425 1.083
H -1.048 1.142 0.486
O -1.009 -1.618 -1.413
H 2.599 3.004 1.449
O -3.539 -1.322 -1.439
H 2.260 2.160 2.969
H -2.863 -1.985 -1.646
C -1.384 -0.296 -1.067
C 1.047 -1.417 -0.162
H -1.019 0.402 -1.830
SMILES: COC(=O)N1CCO[C@@H](C(=O)O)C1